Relaxed molecules: calculated positions (Å); atoms in no particular order

atom  x (Å)   y (Å)   z (Å)
C1    -1.601  -0.728  -0.435
H2    -0.731  1.286   -0.382
O3    -1.653  0.182   2.321
C4    -0.732  0.586   1.636
C5    -0.444  -1.210  -1.340
C6    -0.656  0.334   0.149
H7    -2.510  -0.381  -0.917
H8    1.125   1.474   1.590
N9    0.301   1.310   2.141
C10   1.673   0.260   -1.041
H11   -0.472  -0.729  -2.318
H12   1.308   0.931   -1.820
C13   0.545   -0.485  -0.397
H14   -0.313  -2.280  -1.472
H15   0.926   -1.160  0.371
H16   2.421   -0.411  -1.461
H17   0.348   1.420   3.138
F18   2.325   1.058   -0.092
H19   -1.859  -1.457  0.330

Bonds of each atom but hydrogen, with their lengths:
C1: C5 1.546, C6 1.537, H7 1.086, H19 1.088
O3: C4 1.217
C4: O3 1.217, C6 1.510, N9 1.359
C5: C1 1.546, H11 1.090, C13 1.547, H14 1.086
C6: C1 1.537, H2 1.093, C4 1.510, C13 1.553
N9: C4 1.359, H8 1.005, H17 1.004
C10: H12 1.091, C13 1.497, H16 1.089, F18 1.401
C13: C5 1.547, C6 1.553, C10 1.497, H15 1.091
F18: C10 1.401

Double bond: O3=C4

SMILES: NC(=O)[C@@H]1CC[C@H]1CF

Atoms in the order of the SMILES: N9, C4, O3, C6, C1, C5, C13, C10, F18


atom  x (Å)   y (Å)   z (Å)
H1    -1.701  -2.083  -0.141
O2    -0.590  2.474   0.441
C3    0.170   -3.677  -1.168
H4    1.828   1.192   2.352
H5    -0.193  3.130   -1.485
H6    1.572   -0.124  0.227
C7    -0.942  2.563   -0.927
C8    0.674   0.320   0.630
H9    0.990   -4.260  -1.560
H10   0.012   1.149   2.578
C11   0.630   1.836   0.605
C12   -0.707  -1.652  -0.088
H13   -1.895  3.082   -0.979
H14   1.468   2.342   0.133
H15   -1.039  1.569   -1.370
H16   -0.821  -4.106  -1.225
C17   0.850   1.150   1.897
C18   -0.577  -0.433  0.465
H19   -1.468  0.063   0.832
C20   0.367   -2.466  -0.629
H21   1.375   -2.072  -0.590

Bonds of each atom but hydrogen, with their lengths:
O2: C7 1.415, C11 1.386
C3: H9 1.080, H16 1.081, C20 1.340
C7: O2 1.415, H5 1.093, H13 1.086, H15 1.093
C8: H6 1.080, C11 1.517, C17 1.525, C18 1.469
C11: O2 1.386, C8 1.517, H14 1.087, C17 1.479
C12: H1 1.085, C18 1.345, C20 1.452
C17: H4 1.079, C8 1.525, H10 1.080, C11 1.479
C18: C8 1.469, C12 1.345, H19 1.084
C20: C3 1.340, C12 1.452, H21 1.083

Double bonds: C3=C20, C12=C18

SMILES: C=C/C=C\[C@@H]1C[C@@H]1OC

Atoms in the order of the SMILES: C3, C20, C12, C18, C8, C17, C11, O2, C7


atom  x (Å)   y (Å)   z (Å)
H1    -3.687  -0.303  0.328
H2    -2.538  -1.197  -1.669
C3    -0.291  1.029   -1.185
H4    1.351   -1.992  -0.650
H5    -0.918  -2.773  -0.533
C6    2.448   1.046   0.992
H7    4.245   1.849   1.753
C8    -1.545  0.586   -1.117
H9    -0.092  2.077   -1.368
C10   -1.929  -0.834  -0.834
C11   1.766   0.639   0.084
H12   3.398   0.760   2.850
H13   -2.360  1.290   -1.249
H14   2.784   2.389   2.579
C15   0.532   -1.294  -0.774
H16   -2.227  -0.564  1.291
C17   -0.727  -1.721  -0.709
H18   1.513   0.193   -1.926
C19   0.914   0.144   -1.009
C20   3.262   1.537   2.099
C21   -2.793  -0.917  0.429
H22   -3.103  -1.944  0.619

Bonds of each atom but hydrogen, with their lengths:
C3: C8 1.332, H9 1.082, C19 1.505
C6: C11 1.206, C20 1.459
C8: C3 1.332, C10 1.498, H13 1.085
C10: H2 1.095, C8 1.498, C17 1.499, C21 1.532
C11: C6 1.206, C19 1.472
C15: H4 1.083, C17 1.331, C19 1.506
C17: H5 1.084, C10 1.499, C15 1.331
C19: C3 1.505, C11 1.472, C15 1.506, H18 1.096
C20: C6 1.459, H7 1.088, H12 1.089, H14 1.088
C21: H1 1.089, C10 1.532, H16 1.090, H22 1.089

Double bonds: C3=C8, C15=C17
Triple bond: C6#C11

SMILES: CC#C[C@H]1C=C[C@@H](C)C=C1

Atoms in the order of the SMILES: C20, C6, C11, C19, C15, C17, C10, C21, C8, C3